Tautomeric equilibria, calculated (gas phase, 298.15 K, from a machine-learned potential, ±0.4 kcal/mol)

tautomer A: tautomer B, ΔH (A to B) (kcal/mol), ΔG (A to B) (kcal/mol)
- N#CCC=C[N+](=O)[O-]: N#CCC=C=[N+]([O-])O, 38.7, 37.9
- NC(=O)C=CCC(F)(F)F: N=C(O)C=CCC(F)(F)F, 10.7, 11.5
- NC(=O)C=CCCc1ccccc1: N=C(O)C=CCCc1ccccc1, 10.9, 11.5
- NC(=O)C=CC[SiH3]: N=C(O)C=CC[SiH3], 10.8, 12.1